**Calculated bonds broken and formed (gas phase, 298.15 K, bond dissociation enthalpies in kJ/mol, machine-learned potential, ±2 kJ/mol)**

CP(C)C1C(=O)NC1CCl + N (ammonia) → CP(C)N + O=C1CC(CCl)N1
Broken: P-C in CP(C)C1C(=O)NC1CCl 320.4, N-H in N (ammonia) 448.6
Formed: P-N in CP(C)N 342.8, C-H in O=C1CC(CCl)N1 425.2
ΔH = 769.0 - 768.0 = 1.0 kJ/mol

CS(=O)(=O)C1CC(=O)N1 + CCl (chloromethane) → CC1C(=O)NC1S(C)(=O)=O + Cl (hydrogen chloride)
Broken: C-H in CS(=O)(=O)C1CC(=O)N1 421.8, C-Cl in CCl (chloromethane) 349.7
Formed: C-C in CC1C(=O)NC1S(C)(=O)=O 382.5, H-Cl in Cl (hydrogen chloride) 431.1
ΔH = 771.5 - 813.6 = -42.1 kJ/mol